Computed conformers (gas phase, atoms numbered as in the SMILES, hydrogens last, ±0.4 kJ/mol)

CS(=O)(=O)c1cc(C#N)c(C#Cc2ncn[nH]2)c(C(=O)O)c1

| conformer | shape | energy above the lowest (kJ/mol) |
| --- | --- | --- |
| 1 | C1-S2-C5-C6 97°; C10-C18-C19-O20 -172°; C18-C19-O21-H29 -180° | 0.0 |
| 2 | C1-S2-C5-C6 94°; C10-C18-C19-O20 -1°; C18-C19-O21-H29 -180° | 0.3 |
| 3 | C1-S2-C5-C6 92°; C10-C18-C19-O20 2°; C18-C19-O21-H29 -179° | 4.8 |
| 4 | C1-S2-C5-C6 95°; C10-C18-C19-O20 -164°; C18-C19-O21-H29 179° | 14.8 |

N[C@@](O)(CO)c1cccs1

| conformer | shape | energy above the lowest (kJ/mol) |
| --- | --- | --- |
| 1 | H11-N1-C2-O3 -52°; N1-C2-O3-H13 151°; N1-C2-C4-O5 -172°; C2-C4-O5-H16 -69°; N1-C2-C6-C7 141°; hydrogen bond O3-H···O5 2.15 Å | 0.0 |
| 2 | H11-N1-C2-O3 -67°; N1-C2-O3-H13 77°; N1-C2-C4-O5 -66°; C2-C4-O5-H16 -172°; N1-C2-C6-C7 -31°; hydrogen bond O3-H···O5 2.19 Å | 3.1 |
| 3 | H11-N1-C2-O3 -89°; N1-C2-O3-H13 -31°; N1-C2-C4-O5 -53°; C2-C4-O5-H16 -59°; N1-C2-C6-C7 129° | 3.2 |
| 4 | H11-N1-C2-O3 -68°; N1-C2-O3-H13 76°; N1-C2-C4-O5 -65°; C2-C4-O5-H16 -175°; N1-C2-C6-C7 150°; hydrogen bond O3-H···O5 2.20 Å | 3.2 |
| 5 | H11-N1-C2-O3 -53°; N1-C2-O3-H13 -79°; N1-C2-C4-O5 -175°; C2-C4-O5-H16 51°; N1-C2-C6-C7 154° | 5.2 |